# Conformers (calculated, gas phase, atoms numbered as in the SMILES, hydrogens last, ±0.4 kJ/mol)

## COCO/C=C\C(=O)O

conformer: shape | relative energy (kJ/mol)
1: C1-O2-C3-O4 66°; O2-C3-O4-C5 68°; C3-O4-C5-C6 -169°; C5-C6-C7-O8 2°; C6-C7-O9-H17 -180° | 0.00
2: C1-O2-C3-O4 66°; O2-C3-O4-C5 64°; C3-O4-C5-C6 -167°; C5-C6-C7-O8 179°; C6-C7-O9-H17 -1° | 1.30
3: C1-O2-C3-O4 66°; O2-C3-O4-C5 67°; C3-O4-C5-C6 -171°; C5-C6-C7-O8 -177°; C6-C7-O9-H17 180° | 1.55
4: C1-O2-C3-O4 65°; O2-C3-O4-C5 52°; C3-O4-C5-C6 14°; C5-C6-C7-O8 31°; C6-C7-O9-H17 -177° | 10.74
5: C1-O2-C3-O4 71°; O2-C3-O4-C5 -159°; C3-O4-C5-C6 -163°; C5-C6-C7-O8 -180°; C6-C7-O9-H17 0° | 12.48

## COCO/C=C/CC#N

1: C1-O2-C3-O4 66°; O2-C3-O4-C5 71°; C3-O4-C5-C6 -9°; C5-C6-C7-C8 -117° | 0.00
2: C1-O2-C3-O4 -66°; O2-C3-O4-C5 -66°; C3-O4-C5-C6 170°; C5-C6-C7-C8 -1° | 0.23
3: C1-O2-C3-O4 -65°; O2-C3-O4-C5 -64°; C3-O4-C5-C6 172°; C5-C6-C7-C8 119° | 1.97
4: C1-O2-C3-O4 66°; O2-C3-O4-C5 66°; C3-O4-C5-C6 -173°; C5-C6-C7-C8 118° | 2.33
5: C1-O2-C3-O4 -69°; O2-C3-O4-C5 180°; C3-O4-C5-C6 3°; C5-C6-C7-C8 120° | 7.01

## COCO/C=C\CC(=O)O

1: C1-O2-C3-O4 65°; O2-C3-O4-C5 65°; C3-O4-C5-C6 -172°; C5-C6-C7-C8 138°; C6-C7-C8-O9 5° | 0.00
2: C1-O2-C3-O4 -67°; O2-C3-O4-C5 -65°; C3-O4-C5-C6 169°; C5-C6-C7-C8 79°; C6-C7-C8-O9 119° | 5.46
3: C1-O2-C3-O4 -69°; O2-C3-O4-C5 -179°; C3-O4-C5-C6 -166°; C5-C6-C7-C8 143°; C6-C7-C8-O9 7° | 11.98
4: C1-O2-C3-O4 -175°; O2-C3-O4-C5 72°; C3-O4-C5-C6 -120°; C5-C6-C7-C8 108°; C6-C7-C8-O9 117°; hydrogen bond O10-H···O2 1.86 Å | 12.29

## COCO/C=C\CCO

1: C1-O2-C3-O4 65°; O2-C3-O4-C5 64°; C3-O4-C5-C6 -179°; C5-C6-C7-C8 83°; C6-C7-C8-O9 -64° | 0.00
2: C1-O2-C3-O4 -64°; O2-C3-O4-C5 -66°; C3-O4-C5-C6 168°; C5-C6-C7-C8 -5°; C6-C7-C8-O9 70° | 1.90
3: C1-O2-C3-O4 -62°; O2-C3-O4-C5 -63°; C3-O4-C5-C6 159°; C5-C6-C7-C8 -115°; C6-C7-C8-O9 67° | 4.99
4: C1-O2-C3-O4 64°; O2-C3-O4-C5 66°; C3-O4-C5-C6 -171°; C5-C6-C7-C8 108°; C6-C7-C8-O9 -180° | 5.95
5: C1-O2-C3-O4 -67°; O2-C3-O4-C5 174°; C3-O4-C5-C6 170°; C5-C6-C7-C8 84°; C6-C7-C8-O9 -70° | 12.39

## COCO/C=C\CN

1: C1-O2-C3-O4 65°; O2-C3-O4-C5 66°; C3-O4-C5-C6 -166°; C5-C6-C7-N8 131°; C6-C7-N8-H18 179° | 0.00
2: C1-O2-C3-O4 65°; O2-C3-O4-C5 67°; C3-O4-C5-C6 -174°; C5-C6-C7-N8 -124°; C6-C7-N8-H18 -178° | 0.23
3: C1-O2-C3-O4 -64°; O2-C3-O4-C5 -68°; C3-O4-C5-C6 179°; C5-C6-C7-N8 129°; C6-C7-N8-H18 178° | 0.29
4: C1-O2-C3-O4 62°; O2-C3-O4-C5 63°; C3-O4-C5-C6 -159°; C5-C6-C7-N8 40°; C6-C7-N8-H18 -63° | 3.94
5: C1-O2-C3-O4 -68°; O2-C3-O4-C5 158°; C3-O4-C5-C6 159°; C5-C6-C7-N8 -134°; C6-C7-N8-H18 65° | 10.84

## COCO/C=C\P(C)C

1: C1-O2-C3-O4 -63°; O2-C3-O4-C5 -65°; C3-O4-C5-C6 154°; C5-C6-P7-C8 173° | 0.00
2: C1-O2-C3-O4 -63°; O2-C3-O4-C5 -64°; C3-O4-C5-C6 158°; C5-C6-P7-C8 172° | 0.05
3: C1-O2-C3-O4 64°; O2-C3-O4-C5 67°; C3-O4-C5-C6 -174°; C5-C6-P7-C8 162° | 1.44
4: C1-O2-C3-O4 -64°; O2-C3-O4-C5 -67°; C3-O4-C5-C6 173°; C5-C6-P7-C8 53° | 5.61
5: C1-O2-C3-O4 69°; O2-C3-O4-C5 -99°; C3-O4-C5-C6 167°; C5-C6-P7-C8 -163° | 8.58